Bond lengths and angles (computed, gas phase, atoms numbered as in the SMILES, hydrogens last):

NS(=O)(=O)[C@@H]1CCC[C@H]2CCOCC[C@@H]21:

bond     length (Å)
N1-S2    1.653
S2=O3    1.432
S2=O4    1.431
S2-C5    1.807
C5-C6    1.529
C6-C7    1.521
C7-C8    1.520
C8-C9    1.531
C9-C10   1.530
C10-C11  1.517
C11-O12  1.417
O12-C13  1.412
C13-C14  1.523
C14-C15  1.534
C15-C5   1.545
C15-C9   1.542

angle      value (degrees)
N1-S2-O3   107.5
N1-S2-O4   106.1
N1-S2-C5   103.9
O3-S2-O4   120.8
O3-S2-C5   110.1
O4-S2-C5   107.1
S2-C5-C6   108.5
S2-C5-C15  115.6
C6-C5-C15  111.9
C5-C6-C7   111.6
C6-C7-C8   109.7
C7-C8-C9   113.6
C8-C9-C10  107.4
C8-C9-C15  111.7

NS(=O)(=O)[C@@H]1CCC[C@@H]2COCNCC[C@H]21:

bond     length (Å)
N1-S2    1.649
S2=O3    1.432
S2=O4    1.432
S2-C5    1.793
C5-C6    1.530
C6-C7    1.522
C7-C8    1.519
C8-C9    1.524
C9-C10   1.531
C10-O11  1.414
O11-C12  1.435
C12-N13  1.423
N13-C14  1.456
C14-C15  1.536
C15-C16  1.538
C16-C5   1.538
C16-C9   1.536

angle      value (degrees)
N1-S2-O3   105.8
N1-S2-O4   108.7
N1-S2-C5   103.2
O3-S2-O4   120.6
O3-S2-C5   109.9
O4-S2-C5   107.4
S2-C5-C6   108.9
S2-C5-C16  109.4
C6-C5-C16  111.7
C5-C6-C7   111.0
C6-C7-C8   110.7
C7-C8-C9   111.0
C8-C9-C10  110.7
C8-C9-C16  111.7

NS(=O)(=O)[C@@H]1CCC[C@H]2COCNCC[C@H]21:

bond     length (Å)
N1-S2    1.650
S2=O3    1.432
S2=O4    1.431
S2-C5    1.790
C5-C6    1.531
C6-C7    1.525
C7-C8    1.524
C8-C9    1.527
C9-C10   1.520
C10-O11  1.415
O11-C12  1.424
C12-N13  1.427
N13-C14  1.454
C14-C15  1.539
C15-C16  1.543
C16-C5   1.539
C16-C9   1.540

angle      value (degrees)
N1-S2-O3   107.6
N1-S2-O4   107.2
N1-S2-C5   102.3
O3-S2-O4   120.7
O3-S2-C5   110.6
O4-S2-C5   106.9
S2-C5-C6   110.2
S2-C5-C16  113.7
C6-C5-C16  113.3
C5-C6-C7   112.8
C6-C7-C8   110.5
C7-C8-C9   111.6
C8-C9-C10  110.3
C8-C9-C16  112.6